Calculated deprotonation enthalpies of CC(C)c1ccc2nc([N+](=O)[O-])[nH]c2c1 (isolated molecules, 298.15 K, ±0.6 kcal/mol):

ion formed                           atom  deprotonation enthalpy (kcal/mol)
CC(C)c1ccc2nc([N+](=O)[O-])[n-]c2c1  N     325.5